Effects of one substituent, computed (gas phase, 298.15 K, ±0.5 kcal/mol):

Bond dissociation enthalpy

| substituent | molecule | product | bond dissociation enthalpy (kcal/mol) |
| --- | --- | --- | --- |
| dimethylamino | CC(=O)Oc1ccc2ccc(N(C)C)nc2c1 | CC(=O)Oc1c[c]c2ccc(N(C)C)nc2c1 + [H] | 112.9 |
| amino | CC(=O)Oc1ccc2ccc(N)nc2c1 | CC(=O)Oc1c[c]c2ccc(N)nc2c1 + [H] | 113.0 |
| tert-butyl | CC(=O)Oc1ccc2ccc(C(C)(C)C)nc2c1 | CC(=O)Oc1c[c]c2ccc(C(C)(C)C)nc2c1 + [H] | 113.1 |
| ethyl | CCc1ccc2ccc(OC(C)=O)cc2n1 | CCc1ccc2[c]cc(OC(C)=O)cc2n1 + [H] | 113.1 |
| aminomethyl | CC(=O)Oc1ccc2ccc(CN)nc2c1 | CC(=O)Oc1c[c]c2ccc(CN)nc2c1 + [H] | 113.1 |
| vinyl | C=Cc1ccc2ccc(OC(C)=O)cc2n1 | C=Cc1ccc2[c]cc(OC(C)=O)cc2n1 + [H] | 113.2 |
| acetoxy | CC(=O)Oc1ccc2ccc(OC(C)=O)nc2c1 | CC(=O)Oc1c[c]c2ccc(OC(C)=O)nc2c1 + [H] | 113.3 |
| chloro | CC(=O)Oc1ccc2ccc(Cl)nc2c1 | CC(=O)Oc1c[c]c2ccc(Cl)nc2c1 + [H] | 113.4 |
| trifluoromethyl | CC(=O)Oc1ccc2ccc(C(F)(F)F)nc2c1 | CC(=O)Oc1c[c]c2ccc(C(F)(F)F)nc2c1 + [H] | 113.5 |
| methylsulfonyl | CC(=O)Oc1ccc2ccc(S(C)(=O)=O)nc2c1 | CC(=O)Oc1c[c]c2ccc(S(C)(=O)=O)nc2c1 + [H] | 113.6 |
| nitro | CC(=O)Oc1ccc2ccc([N+](=O)[O-])nc2c1 | CC(=O)Oc1c[c]c2ccc([N+](=O)[O-])nc2c1 + [H] | 113.7 |
| carboxy | CC(=O)Oc1ccc2ccc(C(=O)O)nc2c1 | CC(=O)Oc1c[c]c2ccc(C(=O)O)nc2c1 + [H] | 113.7 |

Deprotonation enthalpy

| substituent | molecule | product | deprotonation enthalpy (kcal/mol) |
| --- | --- | --- | --- |
| phosphono | CCNC(=O)CP(=O)(O)O | CCNC(=O)[CH-]P(=O)(O)O | 344.2 |
| methylsulfonyl | CCNC(=O)CS(C)(=O)=O | CCNC(=O)[CH-]S(C)(=O)=O | 344.3 |
| methoxycarbonyl | CCNC(=O)CC(=O)OC | CCNC(=O)[CH-]C(=O)OC | 345.7 |
| phenyl | CCNC(=O)Cc1ccccc1 | CCNC(=O)[CH-]c1ccccc1 | 360.1 |
| vinyl | C=CCC(=O)NCC | C=C[CH-]C(=O)NCC | 360.1 |
| azido | CCNC(=O)CN=[N+]=[N-] | CCNC(=O)[CH-]N=[N+]=[N-] | 362.5 |
| acetamido | CCNC(=O)CNC(C)=O | CCNC(=O)[CH-]NC(C)=O | 365.2 |
| chloro | CCNC(=O)CCl | CCNC(=O)[CH-]Cl | 368.1 |
| cyclopropyl | CCNC(=O)CC1CC1 | CCNC(=O)[CH-]C1CC1 | 374.7 |
| dimethylamino | CCNC(=O)CN(C)C | CCNC(=O)[CH-]N(C)C | 376.4 |
| fluoro | CCNC(=O)CF | CCNC(=O)[CH-]F | 377.1 |
| methoxy | CCNC(=O)COC | CCNC(=O)[CH-]OC | 378.0 |

Hydration of the carbonyl group with O

| substituent | molecule | product | reaction enthalpy (kcal/mol) |
| --- | --- | --- | --- |
| chloro | CSCC(=O)CCl | CSCC(O)(O)CCl | -9.3 |
| cyano | CSCC(=O)CC#N | CSCC(O)(O)CC#N | -8.8 |
| acetamido | CSCC(=O)CNC(C)=O | CSCC(O)(O)CNC(C)=O | -8.8 |
| methoxy | COCC(=O)CSC | COCC(O)(O)CSC | -8.7 |
| fluoro | CSCC(=O)CF | CSCC(O)(O)CF | -8.7 |
| 4-aminophenyl | CSCC(=O)Cc1ccc(N)cc1 | CSCC(O)(O)Cc1ccc(N)cc1 | -8.2 |
| hydroxy | CSCC(=O)CO | CSCC(O)(O)CO | -8.2 |
| acetoxy | CSCC(=O)COC(C)=O | CSCC(O)(O)COC(C)=O | -7.9 |
| vinyl | C=CCC(=O)CSC | C=CCC(O)(O)CSC | -7.8 |
| methylsulfonyl | CSCC(=O)CS(C)(=O)=O | CSCC(O)(O)CS(C)(=O)=O | -6.7 |
| methylthio | CSCC(=O)CSC | CSCC(O)(O)CSC | -6.4 |
| isopropyl | CSCC(=O)CC(C)C | CSCC(O)(O)CC(C)C | -4.6 |